Calculated conformers (isolated molecules, atoms numbered as in the SMILES, hydrogens last, ±0.1 kcal/mol)

CC/C(Cc1ccc(OC)cc1)=N/O:

conformer	shape	relative energy (kcal/mol)
1	C1-C2-C3-C4 -174°; C2-C3-C4-C5 79°; C3-C4-C5-C6 65°; C7-C8-O9-C10 -1°; C3-N13-O14-H29 -177°	0.00
2	C1-C2-C3-C4 -173°; C2-C3-C4-C5 79°; C3-C4-C5-C6 55°; C7-C8-O9-C10 -1°; C3-N13-O14-H29 -178°	0.06
3	C1-C2-C3-C4 73°; C2-C3-C4-C5 78°; C3-C4-C5-C6 59°; C7-C8-O9-C10 -179°; C3-N13-O14-H29 -177°	0.07
4	C1-C2-C3-C4 71°; C2-C3-C4-C5 75°; C3-C4-C5-C6 -114°; C7-C8-O9-C10 180°; C3-N13-O14-H29 -178°	0.10
5	C1-C2-C3-C4 64°; C2-C3-C4-C5 68°; C3-C4-C5-C6 64°; C7-C8-O9-C10 0°; C3-N13-O14-H29 -178°	0.19

CC/C(Cc1ccc(OC)cc1)=N\O:

conformer	shape	relative energy (kcal/mol)
1	C1-C2-C3-C4 99°; C2-C3-C4-C5 -62°; C3-C4-C5-C6 108°; C7-C8-O9-C10 0°; C3-N13-O14-H29 -178°	0.00
2	C1-C2-C3-C4 -100°; C2-C3-C4-C5 62°; C3-C4-C5-C6 -108°; C7-C8-O9-C10 179°; C3-N13-O14-H29 178°	0.09
3	C1-C2-C3-C4 96°; C2-C3-C4-C5 68°; C3-C4-C5-C6 64°; C7-C8-O9-C10 180°; C3-N13-O14-H29 -178°	0.27
4	C1-C2-C3-C4 95°; C2-C3-C4-C5 67°; C3-C4-C5-C6 -118°; C7-C8-O9-C10 -180°; C3-N13-O14-H29 -179°	0.33

O=C(/C=C(/O)CO)C[SiH3]:

conformer	shape	relative energy (kcal/mol)
1	O1-C2-C3-C4 2°; C3-C4-O5-H11 -180°; C3-C4-C6-O7 175°; C4-C6-O7-H14 158°; O1-C2-C8-Si9 -94°; hydrogen bond O5-H···O7 1.85 Å	0.00
2	O1-C2-C3-C4 0°; C3-C4-O5-H11 180°; C3-C4-C6-O7 179°; C4-C6-O7-H14 -115°; O1-C2-C8-Si9 -93°; hydrogen bond O5-H···O7 1.86 Å	0.01
3	O1-C2-C3-C4 2°; C3-C4-O5-H11 180°; C3-C4-C6-O7 177°; C4-C6-O7-H14 135°; O1-C2-C8-Si9 96°; hydrogen bond O5-H···O7 1.85 Å	0.01
4	O1-C2-C3-C4 0°; C3-C4-O5-H11 -180°; C3-C4-C6-O7 180°; C4-C6-O7-H14 -122°; O1-C2-C8-Si9 93°; hydrogen bond O5-H···O7 1.85 Å	0.04
5	O1-C2-C3-C4 0°; C3-C4-O5-H11 180°; C3-C4-C6-O7 -180°; C4-C6-O7-H14 179°; O1-C2-C8-Si9 2°; hydrogen bond O5-H···O7 1.85 Å	0.80

CS[C@@](O)(C#N)CC(F)(F)F:

conformer	shape	relative energy (kcal/mol)
1	C1-S2-C3-O4 -62°; S2-C3-O4-H15 -59°; S2-C3-C7-C8 57°; C3-C7-C8-F9 165°	0.00
2	C1-S2-C3-O4 -64°; S2-C3-O4-H15 -56°; S2-C3-C7-C8 167°; C3-C7-C8-F9 49°	0.59
3	C1-S2-C3-O4 62°; S2-C3-O4-H15 52°; S2-C3-C7-C8 -53°; C3-C7-C8-F9 -47°	1.38
4	C1-S2-C3-O4 59°; S2-C3-O4-H15 56°; S2-C3-C7-C8 176°; C3-C7-C8-F9 50°	1.62
5	C1-S2-C3-O4 -155°; S2-C3-O4-H15 53°; S2-C3-C7-C8 -62°; C3-C7-C8-F9 -50°	1.65

C#CC[C@@H](Br)c1ccncc1:

conformer	shape	relative energy (kcal/mol)
1	C2-C3-C4-Br5 176°; C3-C4-C6-C7 -60°	0.00
2	C2-C3-C4-Br5 65°; C3-C4-C6-C7 116°	0.77
3	C2-C3-C4-Br5 -65°; C3-C4-C6-C7 98°	1.17

C1C[C@@]23CSCC[C@H]2CSCC[C@@H]3CN1:

conformer	shape	relative energy (kcal/mol)
1	C4 on C3 axial; C8 on C3 equatorial; C12 on C13 equatorial; C2 on C3 axial; C13 on C3 equatorial; C9 on C8 equatorial	0.00
2	differs in other angles	4.32
3	differs in other angles	4.93
4	differs in other angles	7.91